Computed acidities of CSCNc1cccc(Cl)c1 (gas phase, 298.15 K, ±2 kJ/mol)

ion formed	atom	deprotonation enthalpy (kJ/mol)
CSC[N-]c1cccc(Cl)c1	N	1467